Bond dissociation enthalpies (computed, gas phase, 298.15 K, machine-learned potential, ±2 kJ/mol)

O=C1NC(=O)C(CCO)N1

{"bond": "N-H", "radicals_formed": "O=C1[N]C(=O)C(CCO)N1 + [H]", "bond_dissociation_enthalpy_kj_per_mol": 500.2}
{"bond": "N-H", "radicals_formed": "O=C1[N]C(CCO)C(=O)N1 + [H]", "bond_dissociation_enthalpy_kj_per_mol": 451.3}
{"bond": "O-H", "radicals_formed": "[O]CCC1NC(=O)NC1=O + [H]", "bond_dissociation_enthalpy_kj_per_mol": 445.8}
{"bond": "C-H", "radicals_formed": "O=C1NC(=O)C([CH]CO)N1 + [H]", "bond_dissociation_enthalpy_kj_per_mol": 417.5}
{"bond": "C-O", "radicals_formed": "[CH2]CC1NC(=O)NC1=O + [OH]", "bond_dissociation_enthalpy_kj_per_mol": 402.3}
{"bond": "C-H", "radicals_formed": "O=C1NC(=O)C(C[CH]O)N1 + [H]", "bond_dissociation_enthalpy_kj_per_mol": 392.6}
{"bond": "C-C", "radicals_formed": "[CH2]C1NC(=O)NC1=O + [CH2]O", "bond_dissociation_enthalpy_kj_per_mol": 376.6}
{"bond": "C-H", "radicals_formed": "O=C1N[C](CCO)C(=O)N1 + [H]", "bond_dissociation_enthalpy_kj_per_mol": 343.3}
{"bond": "C-C", "radicals_formed": "O=C1[CH]NC(=O)N1 + [CH2]CO", "bond_dissociation_enthalpy_kj_per_mol": 329.2}

O=Cc1nccc(CO)n1

{"bond": "C-H", "radicals_formed": "O=Cc1nc[c]c(CO)n1 + [H]", "bond_dissociation_enthalpy_kj_per_mol": 480.3}
{"bond": "C-H", "radicals_formed": "O=Cc1n[c]cc(CO)n1 + [H]", "bond_dissociation_enthalpy_kj_per_mol": 452.9}
{"bond": "O-H", "radicals_formed": "[O]Cc1ccnc(C=O)n1 + [H]", "bond_dissociation_enthalpy_kj_per_mol": 446.1}
{"bond": "C-C", "radicals_formed": "O=Cc1n[c]ccn1 + [CH2]O", "bond_dissociation_enthalpy_kj_per_mol": 409.8}
{"bond": "C-H", "radicals_formed": "O=[C]c1nccc(CO)n1 + [H]", "bond_dissociation_enthalpy_kj_per_mol": 385.5}
{"bond": "C-C", "radicals_formed": "[CH]=O + OCc1ccn[c]n1", "bond_dissociation_enthalpy_kj_per_mol": 384.5}
{"bond": "C-O", "radicals_formed": "[CH2]c1ccnc(C=O)n1 + [OH]", "bond_dissociation_enthalpy_kj_per_mol": 357.0}
{"bond": "C-H", "radicals_formed": "O=Cc1nccc([CH]O)n1 + [H]", "bond_dissociation_enthalpy_kj_per_mol": 328.2}